Electron affinities of radicals, calculated (isolated molecules, 298.15 K, machine-learned potential, ±1.8 kJ/mol)

radical: anion; electron affinity (kJ/mol)
CNC(=O)[CH]N: CNC(=O)[CH-]N; 77.8
CNC(=O)C[NH]: CNC(=O)C[NH-]; 137.5
CNC(=O)[CH]COC: CNC(=O)[CH-]COC; 168.1
C[N]C(=O)CCOC: C[N-]C(=O)CCOC; 263.5
C[N]C(=O)CN: C[N-]C(=O)CN; 263.8